## Bond lengths and angles (computed, gas phase, atoms numbered as in the SMILES, hydrogens last)

### NNc1cccc2c(CCc3ccc[nH]3)cccc12

{"bond": "N1-N2", "length_angstrom": 1.410}
{"bond": "N2-C3", "length_angstrom": 1.398}
{"bond": "C3:C4", "length_angstrom": 1.377}
{"bond": "C4:C5", "length_angstrom": 1.410}
{"bond": "C5:C6", "length_angstrom": 1.368}
{"bond": "C6:C7", "length_angstrom": 1.421}
{"bond": "C7:C8", "length_angstrom": 1.428}
{"bond": "C8-C9", "length_angstrom": 1.504}
{"bond": "C9-C10", "length_angstrom": 1.530}
{"bond": "C10-C11", "length_angstrom": 1.493}
{"bond": "C11:C12", "length_angstrom": 1.375}
{"bond": "C12:C13", "length_angstrom": 1.425}
{"bond": "C13:C14", "length_angstrom": 1.370}
{"bond": "C14:N15", "length_angstrom": 1.372}
{"bond": "C8:C16", "length_angstrom": 1.375}
{"bond": "C16:C17", "length_angstrom": 1.407}
{"bond": "C17:C18", "length_angstrom": 1.371}
{"bond": "C18:C19", "length_angstrom": 1.416}
{"bond": "C19:C3", "length_angstrom": 1.435}
{"bond": "C19:C7", "length_angstrom": 1.422}
{"bond": "N15:C11", "length_angstrom": 1.372}

{"angle": "N1-N2-C3", "value_degrees": 119.4}
{"angle": "N2-C3-C4", "value_degrees": 121.9}
{"angle": "N2-C3-C19", "value_degrees": 118.3}
{"angle": "C4-C3-C19", "value_degrees": 119.7}
{"angle": "C3-C4-C5", "value_degrees": 120.4}
{"angle": "C4-C5-C6", "value_degrees": 121.2}
{"angle": "C5-C6-C7", "value_degrees": 120.2}
{"angle": "C6-C7-C8", "value_degrees": 121.6}
{"angle": "C6-C7-C19", "value_degrees": 119.2}
{"angle": "C8-C7-C19", "value_degrees": 119.3}
{"angle": "C7-C8-C9", "value_degrees": 120.8}
{"angle": "C7-C8-C16", "value_degrees": 119.4}
{"angle": "C9-C8-C16", "value_degrees": 119.8}
{"angle": "C8-C9-C10", "value_degrees": 112.1}

### CC(=O)CC(=O)B(O)O

{"bond": "C1-C2", "length_angstrom": 1.498}
{"bond": "C2=O3", "length_angstrom": 1.216}
{"bond": "C2-C4", "length_angstrom": 1.516}
{"bond": "C4-C5", "length_angstrom": 1.529}
{"bond": "C5=O6", "length_angstrom": 1.219}
{"bond": "C5-B7", "length_angstrom": 1.625}
{"bond": "B7-O8", "length_angstrom": 1.343}
{"bond": "B7-O9", "length_angstrom": 1.350}

{"angle": "C1-C2-O3", "value_degrees": 122.2}
{"angle": "C1-C2-C4", "value_degrees": 117.1}
{"angle": "O3-C2-C4", "value_degrees": 120.7}
{"angle": "C2-C4-C5", "value_degrees": 111.0}
{"angle": "C4-C5-O6", "value_degrees": 119.2}
{"angle": "C4-C5-B7", "value_degrees": 122.2}
{"angle": "O6-C5-B7", "value_degrees": 118.6}
{"angle": "C5-B7-O8", "value_degrees": 123.8}
{"angle": "C5-B7-O9", "value_degrees": 115.8}
{"angle": "O8-B7-O9", "value_degrees": 120.4}

### CP(C)CC(=C=O)CF

{"bond": "C1-P2", "length_angstrom": 1.835}
{"bond": "P2-C3", "length_angstrom": 1.836}
{"bond": "P2-C4", "length_angstrom": 1.853}
{"bond": "C4-C5", "length_angstrom": 1.509}
{"bond": "C5=C6", "length_angstrom": 1.317}
{"bond": "C6=O7", "length_angstrom": 1.163}
{"bond": "C5-C8", "length_angstrom": 1.488}
{"bond": "C8-F9", "length_angstrom": 1.396}

{"angle": "C1-P2-C3", "value_degrees": 99.5}
{"angle": "C1-P2-C4", "value_degrees": 98.3}
{"angle": "C3-P2-C4", "value_degrees": 98.4}
{"angle": "P2-C4-C5", "value_degrees": 111.2}
{"angle": "C4-C5-C6", "value_degrees": 121.0}
{"angle": "C4-C5-C8", "value_degrees": 120.2}
{"angle": "C6-C5-C8", "value_degrees": 118.8}
{"angle": "C5-C6-O7", "value_degrees": 178.9}
{"angle": "C5-C8-F9", "value_degrees": 110.4}

### CSN1CCO[C@@H](N)C1

{"bond": "C1-S2", "length_angstrom": 1.808}
{"bond": "S2-N3", "length_angstrom": 1.687}
{"bond": "N3-C4", "length_angstrom": 1.458}
{"bond": "C4-C5", "length_angstrom": 1.515}
{"bond": "C5-O6", "length_angstrom": 1.417}
{"bond": "O6-C7", "length_angstrom": 1.429}
{"bond": "C7-N8", "length_angstrom": 1.426}
{"bond": "C7-C9", "length_angstrom": 1.519}
{"bond": "C9-N3", "length_angstrom": 1.458}

{"angle": "C1-S2-N3", "value_degrees": 104.9}
{"angle": "S2-N3-C4", "value_degrees": 115.7}
{"angle": "S2-N3-C9", "value_degrees": 115.4}
{"angle": "C4-N3-C9", "value_degrees": 111.6}
{"angle": "N3-C4-C5", "value_degrees": 108.5}
{"angle": "C4-C5-O6", "value_degrees": 110.8}
{"angle": "C5-O6-C7", "value_degrees": 111.2}
{"angle": "O6-C7-N8", "value_degrees": 110.3}
{"angle": "O6-C7-C9", "value_degrees": 109.9}
{"angle": "N8-C7-C9", "value_degrees": 109.9}
{"angle": "C7-C9-N3", "value_degrees": 109.9}

### O=C(c1nnco1)[C@@H]1CCCC[C@@H]1Oc1cccc(Cl)c1

{"bond": "O1=C2", "length_angstrom": 1.207}
{"bond": "C2-C3", "length_angstrom": 1.491}
{"bond": "C3:N4", "length_angstrom": 1.293}
{"bond": "N4:N5", "length_angstrom": 1.396}
{"bond": "N5:C6", "length_angstrom": 1.289}
{"bond": "C6:O7", "length_angstrom": 1.346}
{"bond": "C2-C8", "length_angstrom": 1.514}
{"bond": "C8-C9", "length_angstrom": 1.525}
{"bond": "C9-C10", "length_angstrom": 1.523}
{"bond": "C10-C11", "length_angstrom": 1.523}
{"bond": "C11-C12", "length_angstrom": 1.523}
{"bond": "C12-C13", "length_angstrom": 1.523}
{"bond": "C13-O14", "length_angstrom": 1.432}
{"bond": "O14-C15", "length_angstrom": 1.360}
{"bond": "C15:C16", "length_angstrom": 1.393}
{"bond": "C16:C17", "length_angstrom": 1.394}
{"bond": "C17:C18", "length_angstrom": 1.386}
{"bond": "C18:C19", "length_angstrom": 1.391}
{"bond": "C19-Cl20", "length_angstrom": 1.732}
{"bond": "C19:C21", "length_angstrom": 1.382}
{"bond": "O7:C3", "length_angstrom": 1.352}
{"bond": "C13-C8", "length_angstrom": 1.533}
{"bond": "C21:C15", "length_angstrom": 1.396}

{"angle": "O1-C2-C3", "value_degrees": 119.0}
{"angle": "O1-C2-C8", "value_degrees": 124.2}
{"angle": "C3-C2-C8", "value_degrees": 116.8}
{"angle": "C2-C3-N4", "value_degrees": 128.1}
{"angle": "C2-C3-O7", "value_degrees": 119.0}
{"angle": "N4-C3-O7", "value_degrees": 112.9}
{"angle": "C3-N4-N5", "value_degrees": 106.2}
{"angle": "N4-N5-C6", "value_degrees": 105.2}
{"angle": "N5-C6-O7", "value_degrees": 113.9}
{"angle": "C6-O7-C3", "value_degrees": 101.8}
{"angle": "C2-C8-C9", "value_degrees": 110.4}
{"angle": "C2-C8-C13", "value_degrees": 109.8}
{"angle": "C9-C8-C13", "value_degrees": 112.4}
{"angle": "C8-C9-C10", "value_degrees": 111.2}